# Conformers (computed, isolated molecules, atoms numbered as in the SMILES, hydrogens last, ±0.4 kJ/mol)

## CN(C)[C@H]1CC[C@H](CCc2nccnn2)[C@@H](OC(F)(F)F)C1

conformer	shape	energy above the lowest (kJ/mol)
1	C1-N2-C4-C5 180°; C6-C7-C8-C9 60°; C7-C8-C9-C10 56°; C8-C9-C10-N11 -103°; C7-C16-O17-C18 -132°; N2 on C4 equatorial; C8 on C7 equatorial; O17 on C16 equatorial	0.0
2	C1-N2-C4-C5 71°; C6-C7-C8-C9 63°; C7-C8-C9-C10 175°; C8-C9-C10-N11 -78°; C7-C16-O17-C18 -134°; N2 on C4 equatorial; C8 on C7 equatorial; O17 on C16 equatorial	0.5
3	C1-N2-C4-C5 73°; C6-C7-C8-C9 -49°; C7-C8-C9-C10 -68°; C8-C9-C10-N11 -67°; C7-C16-O17-C18 -172°; N2 on C4 equatorial; C8 on C7 equatorial; O17 on C16 equatorial	1.5
4	C1-N2-C4-C5 -72°; C6-C7-C8-C9 -63°; C7-C8-C9-C10 73°; C8-C9-C10-N11 54°; C7-C16-O17-C18 -138°; N2 on C4 equatorial; C8 on C7 equatorial; O17 on C16 equatorial	1.8
5	C1-N2-C4-C5 178°; C6-C7-C8-C9 -42°; C7-C8-C9-C10 -75°; C8-C9-C10-N11 -90°; C7-C16-O17-C18 -140°; N2 on C4 equatorial; C8 on C7 equatorial; O17 on C16 equatorial	2.1

## CN(C)[C@H]1CC[C@@H](CCc2nccnn2)[C@H](OC(F)(F)F)C1

conformer	shape	energy above the lowest (kJ/mol)
1	C1-N2-C4-C5 -73°; C6-C7-C8-C9 174°; C7-C8-C9-C10 50°; C8-C9-C10-N11 51°; C7-C16-O17-C18 104°; N2 on C4 equatorial; C8 on C7 axial; O17 on C16 axial	0.0
2	C1-N2-C4-C5 -72°; C6-C7-C8-C9 -176°; C7-C8-C9-C10 175°; C8-C9-C10-N11 -86°; C7-C16-O17-C18 124°; N2 on C4 equatorial; C8 on C7 axial; O17 on C16 axial	3.4
3	C1-N2-C4-C5 178°; C6-C7-C8-C9 -66°; C7-C8-C9-C10 -176°; C8-C9-C10-N11 77°; C7-C16-O17-C18 112°; N2 on C4 equatorial; C8 on C7 axial; O17 on C16 axial	3.4
4	C1-N2-C4-C5 178°; C6-C7-C8-C9 -66°; C7-C8-C9-C10 80°; C8-C9-C10-N11 54°; C7-C16-O17-C18 107°; N2 on C4 equatorial; C8 on C7 axial; O17 on C16 axial	4.3
5	C1-N2-C4-C5 173°; C6-C7-C8-C9 -64°; C7-C8-C9-C10 82°; C8-C9-C10-N11 -133°; C7-C16-O17-C18 170°; N2 on C4 equatorial; C8 on C7 axial; O17 on C16 axial	8.5

## CN(C)[C@H]1CC[C@@H](CCc2nccnn2)[C@@H](OC(F)(F)F)C1

conformer	shape	energy above the lowest (kJ/mol)
1	C1-N2-C4-C5 71°; C6-C7-C8-C9 -68°; C7-C8-C9-C10 79°; C8-C9-C10-N11 52°; C7-C16-O17-C18 -106°; N2 on C4 equatorial; C8 on C7 axial; O17 on C16 equatorial	0.0
2	C1-N2-C4-C5 72°; C6-C7-C8-C9 -67°; C7-C8-C9-C10 79°; C8-C9-C10-N11 -136°; C7-C16-O17-C18 -108°; N2 on C4 equatorial; C8 on C7 axial; O17 on C16 equatorial	0.1
3	C1-N2-C4-C5 -179°; C6-C7-C8-C9 -60°; C7-C8-C9-C10 -175°; C8-C9-C10-N11 -72°; C7-C16-O17-C18 -117°; N2 on C4 equatorial; C8 on C7 axial; O17 on C16 equatorial	0.6
4	C1-N2-C4-C5 180°; C6-C7-C8-C9 -57°; C7-C8-C9-C10 -56°; C8-C9-C10-N11 -67°; C7-C16-O17-C18 -169°; N2 on C4 equatorial; C8 on C7 axial; O17 on C16 equatorial	1.8
5	C1-N2-C4-C5 179°; C6-C7-C8-C9 -169°; C7-C8-C9-C10 171°; C8-C9-C10-N11 -80°; C7-C16-O17-C18 -115°; N2 on C4 equatorial; C8 on C7 axial; O17 on C16 equatorial	4.9

## CN(C)[C@H]1CC[C@H](CN)[C@H]2CCCCC[C@H]2C1

conformer	shape	energy above the lowest (kJ/mol)
1	C1-N2-C4-C5 67°; C6-C7-C8-N9 69°; C7-C8-N9-H32 69°	0.0
2	C1-N2-C4-C5 -78°; C6-C7-C8-N9 -58°; C7-C8-N9-H32 56°	2.1
3	C1-N2-C4-C5 162°; C6-C7-C8-N9 -60°; C7-C8-N9-H32 70°	5.4
4	C1-N2-C4-C5 -77°; C6-C7-C8-N9 -177°; C7-C8-N9-H32 173°	8.8
5	C1-N2-C4-C5 67°; C6-C7-C8-N9 176°; C7-C8-N9-H32 -172°	9.3

## CN(C)[C@H]1CC[C@H](CN)[C@@H]2CCCCC[C@H]2C1

conformer	shape	energy above the lowest (kJ/mol)
1	C1-N2-C4-C5 156°; C6-C7-C8-N9 -180°; C7-C8-N9-H32 -63°	0.0
2	C1-N2-C4-C5 38°; C6-C7-C8-N9 -180°; C7-C8-N9-H32 -63°	5.3
3	C1-N2-C4-C5 -51°; C6-C7-C8-N9 147°; C7-C8-N9-H32 74°	6.1
4	C1-N2-C4-C5 155°; C6-C7-C8-N9 179°; C7-C8-N9-H32 -64°	9.8
5	C1-N2-C4-C5 155°; C6-C7-C8-N9 176°; C7-C8-N9-H32 70°	12.5

## CN(C)[C@H]1CC[C@@H](CN)[C@H]2CCCCC[C@@H]2C1

conformer	shape	energy above the lowest (kJ/mol)
1	C1-N2-C4-C5 54°; C6-C7-C8-N9 -70°; C7-C8-N9-H32 174°	0.0
2	C1-N2-C4-C5 53°; C6-C7-C8-N9 179°; C7-C8-N9-H32 169°	0.7
3	C1-N2-C4-C5 157°; C6-C7-C8-N9 -55°; C7-C8-N9-H32 -171°	7.6
4	C1-N2-C4-C5 56°; C6-C7-C8-N9 -67°; C7-C8-N9-H32 175°	8.0
5	C1-N2-C4-C5 -67°; C6-C7-C8-N9 -54°; C7-C8-N9-H32 62°	11.1